Computed bond lengths and angles of CC(=O)[C@@]1(C#N)CCO[C@@H]2[C@H](Br)CCC[C@@]21C(C)=O (gas phase, atoms numbered as in the SMILES, hydrogens last)

| bond | length (Å) |
| --- | --- |
| C1-C2 | 1.504 |
| C2=O3 | 1.206 |
| C2-C4 | 1.557 |
| C4-C5 | 1.469 |
| C5#N6 | 1.157 |
| C4-C7 | 1.550 |
| C7-C8 | 1.519 |
| C8-O9 | 1.414 |
| O9-C10 | 1.412 |
| C10-C11 | 1.519 |
| C11-Br12 | 1.948 |
| C11-C13 | 1.515 |
| C13-C14 | 1.527 |
| C14-C15 | 1.529 |
| C15-C16 | 1.537 |
| C16-C17 | 1.540 |
| C17-C18 | 1.508 |
| C17=O19 | 1.213 |
| C16-C4 | 1.587 |
| C16-C10 | 1.552 |

| angle | value (degrees) |
| --- | --- |
| C1-C2-O3 | 121.9 |
| C1-C2-C4 | 118.9 |
| O3-C2-C4 | 119.2 |
| C2-C4-C5 | 108.8 |
| C2-C4-C7 | 110.0 |
| C2-C4-C16 | 110.6 |
| C5-C4-C7 | 107.0 |
| C5-C4-C16 | 109.8 |
| C7-C4-C16 | 110.6 |
| C4-C5-N6 | 178.9 |
| C4-C7-C8 | 113.2 |
| C7-C8-O9 | 110.3 |
| C8-O9-C10 | 111.4 |
| O9-C10-C11 | 107.2 |